# Calculated conformers (gas phase, atoms numbered as in the SMILES, hydrogens last, from a machine-learned potential, ±0.4 kJ/mol)

## C#Cc1cccc(OCC#N)c1

| conformer | shape | ΔE (kJ/mol) |
| --- | --- | --- |
| 1 | C6-C7-O8-C9 -175°; C7-O8-C9-C10 -74° | 0.0 |
| 2 | C6-C7-O8-C9 5°; C7-O8-C9-C10 -73° | 0.3 |
| 3 | C6-C7-O8-C9 180°; C7-O8-C9-C10 -180° | 2.3 |
| 4 | C6-C7-O8-C9 0°; C7-O8-C9-C10 180° | 3.7 |
| 5 | C6-C7-O8-C9 -72°; C7-O8-C9-C10 -69° | 7.8 |

19
C#Cc1cccc(OCC#N)c1 conformer 1, 0.0 kJ/mol
C 2.4560 0.5962 -2.8446
C 1.9053 0.1608 -1.8629
C 1.2508 -0.3494 -0.6974
C 1.8680 -1.3178 0.0910
C 1.2191 -1.7931 1.2264
C -0.0327 -1.3166 1.5760
C -0.6479 -0.3513 0.7803
O -1.8894 0.0455 1.2077
C -2.6034 0.9386 0.3924
C -2.0701 2.3118 0.4428
N -1.6681 3.3948 0.4746
C -0.0169 0.1419 -0.3514
H 2.9441 0.9806 -3.7053
H 2.8442 -1.6867 -0.1853
H 1.6943 -2.5423 1.8428
H -0.5514 -1.6767 2.4522
H -3.6189 0.9511 0.7782
H -2.6264 0.6045 -0.6466
H -0.4567 0.9082 -0.9708

19
C#Cc1cccc(OCC#N)c1 conformer 2, 0.3 kJ/mol
C 3.2806 -1.9019 -2.2706
C 2.2821 -1.4256 -1.7883
C 1.0953 -0.8657 -1.2172
C -0.0839 -0.7890 -1.9704
C -1.2217 -0.2465 -1.4010
C -1.2174 0.2240 -0.0876
C -0.0444 0.1385 0.6519
O 0.0875 0.5559 1.9523
C -1.0658 1.0157 2.6074
C -1.4990 2.3449 2.1397
N -1.8531 3.3855 1.7828
C 1.1109 -0.3992 0.0938
H 4.1595 -2.3210 -2.6932
H -0.0910 -1.1499 -2.9876
H -2.1321 -0.1782 -1.9786
H -2.1171 0.6597 0.3188
H -0.8043 1.0886 3.6592
H -1.8965 0.3156 2.5000
H 2.0106 -0.4515 0.6885

19
C#Cc1cccc(OCC#N)c1 conformer 3, 2.3 kJ/mol
C 3.9802 0.0527 0.0130
C 2.8221 0.2642 -0.2533
C 1.4478 0.5110 -0.5656
C 1.1024 1.3887 -1.5898
C -0.2413 1.6156 -1.8744
C -1.2349 0.9789 -1.1517
C -0.8837 0.0999 -0.1269
O -1.9351 -0.4791 0.5287
C -1.6041 -1.3773 1.5619
C -2.8563 -1.8846 2.1268
N -3.8238 -2.3063 2.5952
C 0.4487 -0.1404 0.1738
H 5.0004 -0.1291 0.2436
H 1.8802 1.8838 -2.1510
H -0.5137 2.2958 -2.6680
H -2.2818 1.1432 -1.3595
H -1.0351 -0.8823 2.3523
H -1.0207 -2.2203 1.1843
H 0.7485 -0.8144 0.9608

19
C#Cc1cccc(OCC#N)c1 conformer 4, 3.7 kJ/mol
C -1.4278 -1.5718 3.8796
C -1.1962 -0.9834 2.8519
C -0.9229 -0.2866 1.6322
C -1.6668 0.8497 1.2843
C -1.3907 1.5077 0.1001
C -0.3830 1.0605 -0.7559
C 0.3496 -0.0663 -0.4013
O 1.3595 -0.6002 -1.1542
C 1.6491 0.0611 -2.3630
C 2.7494 -0.6571 -3.0095
N 3.6150 -1.1982 -3.5494
C 0.0850 -0.7406 0.7874
H -1.6297 -2.0924 4.7823
H -2.4473 1.1979 1.9437
H -1.9615 2.3832 -0.1738
H -0.1935 1.5952 -1.6737
H 1.9578 1.0943 -2.1875
H 0.7863 0.0612 -3.0333
H 0.6677 -1.6140 1.0398

## C#CC[C@H](/C=C\c1ccc(F)cc1)OC=C

| conformer | shape | ΔE (kJ/mol) |
| --- | --- | --- |
| 1 | C2-C3-C4-C5 -63°; C3-C4-C5-C6 121°; C5-C6-C7-C8 -44°; C3-C4-O14-C15 -161°; C4-O14-C15-C16 1° | 0.0 |
| 2 | C2-C3-C4-C5 -68°; C3-C4-C5-C6 142°; C5-C6-C7-C8 39°; C3-C4-O14-C15 -80°; C4-O14-C15-C16 -2° | 4.7 |
| 3 | C2-C3-C4-C5 -65°; C3-C4-C5-C6 126°; C5-C6-C7-C8 -46°; C3-C4-O14-C15 -167°; C4-O14-C15-C16 -170° | 6.2 |
| 4 | C2-C3-C4-C5 58°; C3-C4-C5-C6 139°; C5-C6-C7-C8 -143°; C3-C4-O14-C15 -78°; C4-O14-C15-C16 -4° | 7.4 |
| 5 | C2-C3-C4-C5 -67°; C3-C4-C5-C6 -164°; C5-C6-C7-C8 -30°; C3-C4-O14-C15 -82°; C4-O14-C15-C16 2° | 12.3 |

## C[C@H]1C[C@H](CO)[C@H]1[N+](=O)[O-]

| conformer | shape | ΔE (kJ/mol) |
| --- | --- | --- |
| 1 | C3-C4-C5-O6 -53°; C4-C5-O6-H20 -176°; C4-C7-N8-O9 -12° | 0.0 |
| 2 | C3-C4-C5-O6 180°; C4-C5-O6-H20 30°; C4-C7-N8-O9 -33°; hydrogen bond O6-H···O9 2.09 Å | 2.1 |
| 3 | C3-C4-C5-O6 68°; C4-C5-O6-H20 177°; C4-C7-N8-O9 169° | 6.9 |
| 4 | C3-C4-C5-O6 67°; C4-C5-O6-H20 70°; C4-C7-N8-O9 -7° | 6.9 |
| 5 | C3-C4-C5-O6 -168°; C4-C5-O6-H20 177°; C4-C7-N8-O9 18° | 8.0 |

## C[C@H]1C[C@@H](CO)[C@H]1[N+](=O)[O-]

| conformer | shape | ΔE (kJ/mol) |
| --- | --- | --- |
| 1 | C3-C4-C5-O6 176°; C4-C5-O6-H20 -74°; C4-C7-N8-O9 -96°; hydrogen bond O6-H···O9 2.29 Å | 0.0 |
| 2 | C3-C4-C5-O6 -174°; C4-C5-O6-H20 -72°; C4-C7-N8-O9 -7°; hydrogen bond O6-H···O9 2.03 Å | 0.5 |
| 3 | C3-C4-C5-O6 169°; C4-C5-O6-H20 -169°; C4-C7-N8-O9 -145° | 0.8 |
| 4 | C3-C4-C5-O6 23°; C4-C5-O6-H20 62°; C4-C7-N8-O9 -159°; hydrogen bond O6-H···O10 1.96 Å | 2.3 |
| 5 | C3-C4-C5-O6 -77°; C4-C5-O6-H20 168°; C4-C7-N8-O9 -149° | 5.2 |

## C=C(CO/C=C/N)C(C)=O

| conformer | shape | ΔE (kJ/mol) |
| --- | --- | --- |
| 1 | C1-C2-C3-O4 -2°; C2-C3-O4-C5 -179°; C3-O4-C5-C6 -3°; C5-C6-N7-H17 -10°; C1-C2-C8-C9 0° | 0.0 |
| 2 | C1-C2-C3-O4 -6°; C2-C3-O4-C5 -83°; C3-O4-C5-C6 10°; C5-C6-N7-H17 135°; C1-C2-C8-C9 -2° | 3.9 |
| 3 | C1-C2-C3-O4 -1°; C2-C3-O4-C5 -176°; C3-O4-C5-C6 -135°; C5-C6-N7-H17 14°; C1-C2-C8-C9 -1° | 4.4 |
| 4 | C1-C2-C3-O4 -3°; C2-C3-O4-C5 -81°; C3-O4-C5-C6 -171°; C5-C6-N7-H17 -136°; C1-C2-C8-C9 -1° | 6.4 |
| 5 | C1-C2-C3-O4 -104°; C2-C3-O4-C5 -177°; C3-O4-C5-C6 0°; C5-C6-N7-H17 131°; C1-C2-C8-C9 11° | 9.8 |

## C=C(CO/C=C\N)C(C)=O

| conformer | shape | ΔE (kJ/mol) |
| --- | --- | --- |
| 1 | C1-C2-C3-O4 -3°; C2-C3-O4-C5 -78°; C3-O4-C5-C6 147°; C5-C6-N7-H17 24°; C1-C2-C8-C9 0° | 0.0 |
| 2 | C1-C2-C3-O4 -1°; C2-C3-O4-C5 -79°; C3-O4-C5-C6 158°; C5-C6-N7-H17 -144°; C1-C2-C8-C9 0° | 3.1 |
| 3 | C1-C2-C3-O4 2°; C2-C3-O4-C5 -174°; C3-O4-C5-C6 -150°; C5-C6-N7-H17 18°; C1-C2-C8-C9 -1° | 3.3 |
| 4 | C1-C2-C3-O4 -110°; C2-C3-O4-C5 65°; C3-O4-C5-C6 -113°; C5-C6-N7-H17 -20°; C1-C2-C8-C9 8° | 4.8 |
| 5 | C1-C2-C3-O4 111°; C2-C3-O4-C5 168°; C3-O4-C5-C6 -102°; C5-C6-N7-H17 152°; C1-C2-C8-C9 -7°; hydrogen bond N7-H···O10 2.17 Å | 5.6 |